Calculated forces (eV/Å, ±0.009) and positions (Å), a distorted molecule. Atoms in the order of the SMILES, hydrogens last

COC[C@@H]1C[C@H]1/C=C/C(F)F:

Energy above the relaxed shape: 9.011 eV

atom Fx Fy Fz x y z
C1 0.116 12.827 2.000 2.313 2.841 0.709
O2 -4.875 -10.391 -0.173 1.822 1.907 0.120
C3 5.130 -1.817 -4.930 1.325 0.909 1.318
C4 -0.083 -1.439 -3.503 0.872 -0.387 0.799
C5 -1.709 1.782 2.609 1.429 -1.010 -0.545
C6 14.113 11.461 1.323 -0.123 -0.408 -0.541
C7 -15.734 -2.804 -5.842 -1.023 -1.227 -0.484
C8 3.212 0.233 2.352 -2.309 -1.094 -1.208
C9 -3.870 13.231 -10.943 -3.386 -2.104 -0.966
F10 0.256 -0.957 1.314 -4.487 -1.374 -0.594
F11 1.981 -0.873 2.992 -3.997 -2.359 -2.454
H12 2.763 -1.827 2.702 3.163 2.990 1.243
H13 1.869 -2.164 -2.103 1.440 3.679 1.525
H14 -0.893 0.272 0.220 2.666 3.553 -0.089
H15 0.272 0.307 0.035 2.206 0.748 1.929
H16 -4.247 3.411 2.842 0.615 1.318 1.825
H17 0.022 -0.011 -0.408 0.585 -1.069 1.602
H18 0.212 -0.130 -0.055 2.078 -0.342 -1.086
H19 -0.646 0.392 -0.514 1.692 -2.070 -0.477
H20 -0.710 -3.812 0.306 -0.077 0.799 -0.879
H21 0.990 -6.174 3.279 -0.991 -2.084 -0.079
H22 -0.020 -1.736 0.341 -2.540 -0.077 -1.654
H23 1.853 -9.778 6.156 -3.195 -2.805 -0.444